## Computed geometry (gas phase, Å, at the energy minimum)

### CC(C)(C)C(=N)CO, C6H13NO

Rotational constants (GHz): 3.149, 1.402, 1.239

21
CC(C)(C)C(=N)CO
H 0.978 -0.697 -1.994
H -1.948 -1.519 0.573
C -0.888 -1.422 0.337
H -1.090 0.226 -1.863
C -1.309 0.703 -0.909
O 2.898 -0.309 -1.402
H -0.747 1.833 1.493
C 0.964 0.219 -0.055
C -0.521 0.061 0.241
H 3.109 0.396 -0.772
H -0.319 -1.920 1.123
H -1.956 0.588 1.752
C 1.589 -0.694 -1.088
H -1.076 1.764 -0.994
H 1.580 -1.715 -0.692
H -2.378 0.601 -0.720
C -0.899 0.754 1.546
H 1.294 1.646 1.167
H -0.324 0.363 2.386
N 1.753 1.068 0.470
H -0.708 -1.945 -0.601

### N#C[C@H]1CCC[C@H]2NCN(/C=N/O)[C@H]12, C9H14N4O

Rotational constants (GHz): 1.005, 0.538, 0.364

28
N#C[C@H]1CCC[C@H]2NCN(/C=N/O)[C@H]12
H -1.207 0.755 -1.358
H 1.152 2.614 4.613
N 3.605 -0.148 0.138
H -2.456 -1.333 -1.875
C 1.031 -1.428 -1.770
C -1.469 1.375 1.116
C 0.823 1.287 1.992
N 0.452 1.982 3.001
H -1.493 -2.196 -0.676
N -0.021 1.098 0.922
H 1.821 0.867 1.925
C 2.556 -0.122 -0.350
C 0.103 -0.087 0.089
C -0.359 -1.524 -2.399
H -2.333 -0.458 1.024
H -0.451 -2.481 -2.912
C -1.487 -1.356 -1.377
H 1.194 -2.277 -1.101
C -1.242 -0.068 -0.633
H -0.461 -0.748 -3.162
C 1.221 -0.135 -0.950
H -1.704 2.350 0.691
H 1.137 0.742 -1.596
H 1.800 -1.482 -2.540
O 1.525 2.066 3.921
H -1.715 1.382 2.175
N -2.190 0.328 0.398
H 0.168 -1.003 0.695